## Acidities of CCC=CC(=O)CS(C)(=O)=O, computed (isolated molecules, 298.15 K, ±2 kJ/mol)

ion formed: atom | deprotonation enthalpy (kJ/mol)
CCC=CC(=O)[CH-]S(C)(=O)=O: C | 1415.2
[CH2-]S(=O)(=O)CC(=O)C=CCC: C | 1510.8